**Calculated conformers (isolated molecules, atoms numbered as in the SMILES, hydrogens last, from a machine-learned potential, ±0.1 kcal/mol)**

**CN(C)c1cccc(S(N)(=O)=O)c1**

| conformer | shape | ΔE (kcal/mol) |
| --- | --- | --- |
| 1 | C1-N2-C4-C5 -18°; C7-C8-S9-N10 -88°; C8-S9-N10-H23 -65° | 0.00 |
| 2 | C1-N2-C4-C5 164°; C7-C8-S9-N10 89°; C8-S9-N10-H23 -115° | 0.32 |
| 3 | C1-N2-C4-C5 -166°; C7-C8-S9-N10 85°; C8-S9-N10-H23 -116° | 0.38 |
| 4 | C1-N2-C4-C5 -165°; C7-C8-S9-N10 79°; C8-S9-N10-H23 -122° | 0.41 |

**CN(C)c1cccc(SCc2ccccc2)c1**

| conformer | shape | ΔE (kcal/mol) |
| --- | --- | --- |
| 1 | C1-N2-C4-C5 -163°; C7-C8-S9-C10 84°; C8-S9-C10-C11 58°; S9-C10-C11-C12 77° | 0.00 |
| 2 | C1-N2-C4-C5 167°; C7-C8-S9-C10 94°; C8-S9-C10-C11 59°; S9-C10-C11-C12 76° | 0.07 |
| 3 | C1-N2-C4-C5 -164°; C7-C8-S9-C10 98°; C8-S9-C10-C11 -61°; S9-C10-C11-C12 -83° | 1.21 |
| 4 | C1-N2-C4-C5 165°; C7-C8-S9-C10 100°; C8-S9-C10-C11 -65°; S9-C10-C11-C12 94° | 1.21 |

**CN(C)c1cccc2c(C(N)=O)cc(S(N)(=O)=O)cc12**

| conformer | shape | ΔE (kcal/mol) |
| --- | --- | --- |
| 1 | C1-N2-C4-C5 20°; C8-C9-C10-N11 -140°; C9-C10-N11-H30 17°; C13-C14-S15-N16 68°; C14-S15-N16-H33 103° | 0.00 |
| 2 | C1-N2-C4-C5 109°; C8-C9-C10-N11 141°; C9-C10-N11-H30 -176°; C13-C14-S15-N16 70°; C14-S15-N16-H33 -135° | 0.25 |
| 3 | C1-N2-C4-C5 -18°; C8-C9-C10-N11 -42°; C9-C10-N11-H30 -168°; C13-C14-S15-N16 74°; C14-S15-N16-H33 -120° | 1.09 |
| 4 | C1-N2-C4-C5 61°; C8-C9-C10-N11 142°; C9-C10-N11-H30 -178°; C13-C14-S15-N16 145°; C14-S15-N16-H33 130° | 3.31 |

**CN(C)c1cccc2c(Cl)nncc12**

| conformer | shape | ΔE (kcal/mol) |
| --- | --- | --- |
| 1 | C1-N2-C4-C5 113° | 0.00 |
| 2 | C1-N2-C4-C5 64° | 2.52 |
| 3 | C1-N2-C4-C5 112° | 4.89 |

**CN(C)c1cccc2c1[C@@H](/N=C/c1cc([N+](=O)[O-])ns1)CCC2**

| conformer | shape | ΔE (kcal/mol) |
| --- | --- | --- |
| 1 | C1-N2-C4-C5 -64°; C9-C10-N11-C12 -115°; N11-C12-C13-C14 179°; C14-C15-N16-O17 0° | 0.00 |
| 2 | C1-N2-C4-C5 30°; C9-C10-N11-C12 -2°; N11-C12-C13-C14 -178°; C14-C15-N16-O17 -179° | 0.25 |
| 3 | C1-N2-C4-C5 48°; C9-C10-N11-C12 -111°; N11-C12-C13-C14 2°; C14-C15-N16-O17 1° | 1.97 |

**CN(C)c1cccc2c1CC[C@@H](C(F)(F)F)C2**

| conformer | shape | ΔE (kcal/mol) |
| --- | --- | --- |
| 1 | C1-N2-C4-C5 22°; C11-C12-C13-F14 -62° | 0.00 |
| 2 | C1-N2-C4-C5 -30°; C11-C12-C13-F14 179° | 0.88 |
| 3 | C1-N2-C4-C5 -22°; C11-C12-C13-F14 -168° | 1.78 |